Proton affinities (computed, gas phase, 298.15 K, ±0.6 kcal/mol)

CC(=O)OCC=Cc1cccc(N)c1

ion formed: atom; proton affinity (kcal/mol)
CC(=O)OCC=Cc1cccc([NH3+])c1: N; 219.0
CC(=[OH+])OCC=Cc1cccc(N)c1: O; 206.1
CC(=O)[OH+]CC=Cc1cccc(N)c1: O; 191.6

CC(=O)OCC=Cc1cccc(S(C)(=O)=O)c1

CC(=[OH+])OCC=Cc1cccc(S(C)(=O)=O)c1: O; 213.2
CC(=O)OCC=Cc1cccc(S(C)(=O)=[OH+])c1: O; 212.6
CC(=O)[OH+]CC=Cc1cccc(S(C)(=O)=O)c1: O; 196.9